Conformers, calculated (gas phase, atoms numbered as in the SMILES, hydrogens last, from a machine-learned potential, ±0.1 kcal/mol):

**CN(C)[C@@H]1CCN(c2ccccc2)C1**

| conformer | shape | relative energy (kcal/mol) |
| --- | --- | --- |
| 1 | C1-N2-C4-C5 177°; C6-N7-C8-C9 7° | 0.00 |
| 2 | C1-N2-C4-C5 64°; C6-N7-C8-C9 167° | 1.58 |
| 3 | C1-N2-C4-C5 49°; C6-N7-C8-C9 172° | 1.75 |
| 4 | C1-N2-C4-C5 -174°; C6-N7-C8-C9 172° | 2.10 |
| 5 | C1-N2-C4-C5 160°; C6-N7-C8-C9 -10° | 2.28 |

**CN(C)N1CC[C@@H](C2CC2)C1**

| conformer | shape | relative energy (kcal/mol) |
| --- | --- | --- |
| 1 | C1-N2-N4-C5 154°; C6-C7-C8-C9 -156° | 0.00 |
| 2 | C1-N2-N4-C5 84°; C6-C7-C8-C9 -156° | 0.17 |
| 3 | C1-N2-N4-C5 154°; C6-C7-C8-C9 40° | 0.89 |
| 4 | C1-N2-N4-C5 80°; C6-C7-C8-C9 85° | 0.91 |
| 5 | C1-N2-N4-C5 -179°; C6-C7-C8-C9 -158° | 0.94 |

**CN(C)N1CC[C@@H](C=O)C1**

| conformer | shape | relative energy (kcal/mol) |
| --- | --- | --- |
| 1 | C1-N2-N4-C5 82°; C6-C7-C8-O9 -29° | 0.00 |
| 2 | C1-N2-N4-C5 84°; C6-C7-C8-O9 -2° | 0.32 |
| 3 | C1-N2-N4-C5 -66°; C6-C7-C8-O9 -115° | 1.15 |
| 4 | C1-N2-N4-C5 -180°; C6-C7-C8-O9 -7° | 1.49 |
| 5 | C1-N2-N4-C5 -80°; C6-C7-C8-O9 131° | 3.52 |

**CN(C)N1CC[C@@H](CN)C1**

| conformer | shape | relative energy (kcal/mol) |
| --- | --- | --- |
| 1 | C1-N2-N4-C5 41°; C6-C7-C8-N9 -63°; C7-C8-N9-H24 66° | 0.00 |
| 2 | C1-N2-N4-C5 153°; C6-C7-C8-N9 -179°; C7-C8-N9-H24 176° | 0.10 |
| 3 | C1-N2-N4-C5 -41°; C6-C7-C8-N9 -180°; C7-C8-N9-H24 177° | 0.12 |
| 4 | C1-N2-N4-C5 -154°; C6-C7-C8-N9 -63°; C7-C8-N9-H24 -57° | 0.13 |
| 5 | C1-N2-N4-C5 -154°; C6-C7-C8-N9 -176°; C7-C8-N9-H24 -73° | 0.16 |

**CN(C)N1CC[C@@H](CO)C1**

| conformer | shape | relative energy (kcal/mol) |
| --- | --- | --- |
| 1 | C1-N2-N4-C5 81°; C6-C7-C8-O9 53°; C7-C8-O9-H24 26° | 0.00 |
| 2 | C1-N2-N4-C5 -66°; C6-C7-C8-O9 53°; C7-C8-O9-H24 28° | 0.75 |
| 3 | C1-N2-N4-C5 -154°; C6-C7-C8-O9 -177°; C7-C8-O9-H24 -175° | 2.19 |
| 4 | C1-N2-N4-C5 41°; C6-C7-C8-O9 -61°; C7-C8-O9-H24 177° | 2.68 |

**CN1CC[C@@H](Br)C1**

| conformer | shape | relative energy (kcal/mol) |
| --- | --- | --- |
| 1 | differs in other angles | 0.00 |
| 2 | differs in other angles | 2.69 |